Calculated bond dissociation enthalpies (isolated molecules, 298.15 K, ±0.6 kcal/mol)

C=CN1CCN(C#N)CC1

bond: radicals formed | bond dissociation enthalpy (kcal/mol)
- C-H: C=CN1[CH]CN(C#N)CC1 + [H] | 93.2
- C-H: C=CN1C[CH]N(C#N)CC1 + [H] | 95.8
- C-N: [CH]=C + N#CN1CC[N]CC1 | 96.8
- C-H: C=[C]N1CCN(C#N)CC1 + [H] | 107.8
- C-N: C=CN1CC[N]CC1 + [C]#N | 110.6
- C-H: [CH]=CN1CCN(C#N)CC1 + [H] | 112.3

ON=C(Cc1ccc(Cl)cc1)c1ccncc1

- N-O: [OH] + [N]=C(Cc1ccc(Cl)cc1)c1ccncc1 | 63.4
- C-C: ON=[C]c1ccncc1 + [CH2]c1ccc(Cl)cc1 | 83.2
- C-H: ON=C([CH]c1ccc(Cl)cc1)c1ccncc1 + [H] | 83.8
- O-H: [O]N=C(Cc1ccc(Cl)cc1)c1ccncc1 + [H] | 83.9
- C-C: [CH2]C(=NO)c1ccncc1 + Clc1cc[c]cc1 | 91.2
- C-Cl: ON=C(Cc1cc[c]cc1)c1ccncc1 + [Cl] | 97.1
- C-H: ON=C(Cc1ccc(Cl)cc1)c1c[c]ncc1 + [H] | 107.5
- C-C: ON=[C]Cc1ccc(Cl)cc1 + [c]1ccncc1 | 110.5
- C-H: ON=C(Cc1ccc(Cl)cc1)c1[c]cncc1 + [H] | 112.4
- C-H: ON=C(Cc1[c]cc(Cl)cc1)c1ccncc1 + [H] | 112.8
- C-H: ON=C(Cc1c[c]c(Cl)cc1)c1ccncc1 + [H] | 114.4

CC(=O)NC(C=O)CCc1ccccc1

- C-C: CC(=O)N[CH]C=O + [CH2]Cc1ccccc1 | 71.3
- C-H: CC(=O)N[C](C=O)CCc1ccccc1 + [H] | 78.7
- C-C: CC(=O)N[CH]CCc1ccccc1 + [CH]=O | 79.0
- C-C: [CH2]C(C=O)NC(C)=O + [CH2]c1ccccc1 | 79.5
- C-N: CC([NH])=O + O=C[CH]CCc1ccccc1 | 88.3
- C-H: CC(=O)NC(C=O)C[CH]c1ccccc1 + [H] | 88.7
- C-C: [CH3] + O=[C]NC(C=O)CCc1ccccc1 | 88.9
- C-H: CC(=O)NC([C]=O)CCc1ccccc1 + [H] | 91.1
- C-N: C[C]=O + [NH]C(C=O)CCc1ccccc1 | 97.5
- C-H: [CH2]C(=O)NC(C=O)CCc1ccccc1 + [H] | 98.2
- C-H: CC(=O)NC([CH]Cc1ccccc1)C=O + [H] | 98.6
- C-C: [CH2]CC(C=O)NC(C)=O + [c]1ccccc1 | 103.0
- N-H: CC(=O)[N]C(C=O)CCc1ccccc1 + [H] | 110.0
- C-H: CC(=O)NC(C=O)CCc1[c]cccc1 + [H] | 112.0
- C-H: CC(=O)NC(C=O)CCc1c[c]ccc1 + [H] | 112.4
- C-H: CC(=O)NC(C=O)CCc1cc[c]cc1 + [H] | 112.7

CC(=O)Nc1ccc(OC(C)=O)nc1

- C-O: CC(=O)Nc1ccc([O])nc1 + C[C]=O | 76.0
- C-N: C[C]=O + CC(=O)Oc1ccc([NH])cn1 | 83.2
- C-C: [CH3] + CC(=O)Oc1ccc(N[C]=O)cn1 | 88.8
- C-C: CC(=O)Nc1ccc(O[C]=O)nc1 + [CH3] | 92.6
- N-H: CC(=O)[N]c1ccc(OC(C)=O)nc1 + [H] | 96.5
- C-H: [CH2]C(=O)Nc1ccc(OC(C)=O)nc1 + [H] | 98.0
- C-H: [CH2]C(=O)Oc1ccc(NC(C)=O)cn1 + [H] | 98.7
- C-O: CC(=O)Nc1cc[c]nc1 + CC([O])=O | 99.1
- C-H: CC(=O)Nc1[c]nc(OC(C)=O)cc1 + [H] | 107.0
- C-N: CC([NH])=O + CC(=O)Oc1cc[c]cn1 | 110.6
- C-H: CC(=O)Nc1[c]cc(OC(C)=O)nc1 + [H] | 113.4
- C-H: CC(=O)Nc1c[c]c(OC(C)=O)nc1 + [H] | 114.4

CC(=O)CC=CCC(C)(C)C

- C-C: C[C]=O + [CH2]C=CCC(C)(C)C | 68.5
- C-C: [CH2]C=CCC(C)=O + C[C](C)C | 72.5
- C-H: CC(=O)[CH]C=CCC(C)(C)C + [H] | 79.7
- C-C: [CH3] + CC(C)(C)CC=CC[C]=O | 84.2
- C-H: CC(=O)CC=C[CH]C(C)(C)C + [H] | 85.5
- C-C: C[C](C)CC=CCC(C)=O + [CH3] | 87.5
- C-C: [CH2]C(C)=O + [CH]=CCC(C)(C)C | 95.3
- C-H: [CH2]C(=O)CC=CCC(C)(C)C + [H] | 96.1
- C-C: [CH]=CCC(C)=O + [CH2]C(C)(C)C | 101.6
- C-H: [CH2]C(C)(C)CC=CCC(C)=O + [H] | 102.3
- C-H: CC(=O)CC=[C]CC(C)(C)C + [H] | 107.7
- C-H: CC(=O)C[C]=CCC(C)(C)C + [H] | 108.7

C#CCC=CCN

- C-N: C#CCC=C[CH2] + [NH2] | 71.1
- C-H: C#CCC=C[CH]N + [H] | 78.0
- C-H: C#C[CH]C=CCN + [H] | 78.6
- C-C: C#C[CH2] + [CH]=CCN | 89.7
- C-C: [CH]=CCC#C + [CH2]N | 94.4
- N-H: C#CCC=CC[NH] + [H] | 100.5
- C-H: C#CCC=[C]CN + [H] | 108.9
- C-H: C#CC[C]=CCN + [H] | 109.6
- C-C: [C]#C + [CH2]C=CCN | 110.1
- C-H: [C]#CCC=CCN + [H] | 133.4